## Calculated binding of pairs of molecules (gas phase, best geometry found, against the relaxed molecules far apart, ±0.4 kJ/mol)

pair	binding energy (kJ/mol)	closest contact
OC/C=N/CO with furan, c1ccoc1	29.1	H···O 2.06 Å
C#CC(=O)C=O with hydrogen chloride, Cl	20.5	O···H 2.04 Å
CC/C=C/CCl with furan, c1ccoc1	15.3	H···H 2.75 Å
aniline, Nc1ccccc1 with dimethyl sulfone, CS(C)(=O)=O	33.9	H···O 2.53 Å